Computed bonds broken and formed (isolated molecules, 298.15 K, bond dissociation enthalpies in kJ/mol, from a machine-learned potential, ±2 kJ/mol):

CN(C)c1cccnc1N + chloromethane (CCl) → CCN(C)c1cccnc1N + hydrogen chloride (Cl); broken C-H in CN(C)c1cccnc1N 390, C-Cl in chloromethane (CCl) 350; formed C-C in CCN(C)c1cccnc1N 345, H-Cl in hydrogen chloride (Cl) 431; ΔH 740 - 776 = -36 kJ/mol